# Bond lengths and angles (calculated, gas phase, atoms numbered as in the SMILES, hydrogens last)

## CC(=O)NC[C@@](O)(C#N)CC#N

{"bond": "C1-C2", "length_angstrom": 1.502}
{"bond": "C2=O3", "length_angstrom": 1.227}
{"bond": "C2-N4", "length_angstrom": 1.352}
{"bond": "N4-C5", "length_angstrom": 1.446}
{"bond": "C5-C6", "length_angstrom": 1.542}
{"bond": "C6-O7", "length_angstrom": 1.397}
{"bond": "C6-C8", "length_angstrom": 1.486}
{"bond": "C8#N9", "length_angstrom": 1.156}
{"bond": "C6-C10", "length_angstrom": 1.536}
{"bond": "C10-C11", "length_angstrom": 1.460}
{"bond": "C11#N12", "length_angstrom": 1.156}

{"angle": "C1-C2-O3", "value_degrees": 121.9}
{"angle": "C1-C2-N4", "value_degrees": 116.4}
{"angle": "O3-C2-N4", "value_degrees": 121.6}
{"angle": "C2-N4-C5", "value_degrees": 122.7}
{"angle": "N4-C5-C6", "value_degrees": 114.8}
{"angle": "C5-C6-O7", "value_degrees": 112.6}
{"angle": "C5-C6-C8", "value_degrees": 108.4}
{"angle": "C5-C6-C10", "value_degrees": 110.3}
{"angle": "O7-C6-C8", "value_degrees": 110.9}
{"angle": "O7-C6-C10", "value_degrees": 104.8}
{"angle": "C8-C6-C10", "value_degrees": 109.8}
{"angle": "C6-C8-N9", "value_degrees": 177.9}
{"angle": "C6-C10-C11", "value_degrees": 113.1}
{"angle": "C10-C11-N12", "value_degrees": 177.4}

## NCC(=O)O/N=C/O

{"bond": "N1-C2", "length_angstrom": 1.444}
{"bond": "C2-C3", "length_angstrom": 1.519}
{"bond": "C3=O4", "length_angstrom": 1.193}
{"bond": "C3-O5", "length_angstrom": 1.363}
{"bond": "O5-N6", "length_angstrom": 1.418}
{"bond": "N6=C7", "length_angstrom": 1.271}
{"bond": "C7-O8", "length_angstrom": 1.336}

{"angle": "N1-C2-C3", "value_degrees": 114.7}
{"angle": "C2-C3-O4", "value_degrees": 126.0}
{"angle": "C2-C3-O5", "value_degrees": 108.5}
{"angle": "O4-C3-O5", "value_degrees": 125.4}
{"angle": "C3-O5-N6", "value_degrees": 112.5}
{"angle": "O5-N6-C7", "value_degrees": 108.0}
{"angle": "N6-C7-O8", "value_degrees": 120.3}

## CC(C)[C@@]1(/C=N/O)[C@H](C)[C@@H](C)[C@@H]2CCCC[C@]21F

{"bond": "C1-C2", "length_angstrom": 1.529}
{"bond": "C2-C3", "length_angstrom": 1.531}
{"bond": "C2-C4", "length_angstrom": 1.556}
{"bond": "C4-C5", "length_angstrom": 1.511}
{"bond": "C5=N6", "length_angstrom": 1.272}
{"bond": "N6-O7", "length_angstrom": 1.408}
{"bond": "C4-C8", "length_angstrom": 1.573}
{"bond": "C8-C9", "length_angstrom": 1.522}
{"bond": "C8-C10", "length_angstrom": 1.545}
{"bond": "C10-C11", "length_angstrom": 1.519}
{"bond": "C10-C12", "length_angstrom": 1.525}
{"bond": "C12-C13", "length_angstrom": 1.520}
{"bond": "C13-C14", "length_angstrom": 1.530}
{"bond": "C14-C15", "length_angstrom": 1.529}
{"bond": "C15-C16", "length_angstrom": 1.532}
{"bond": "C16-C17", "length_angstrom": 1.510}
{"bond": "C17-F18", "length_angstrom": 1.425}
{"bond": "C17-C4", "length_angstrom": 1.554}
{"bond": "C17-C12", "length_angstrom": 1.518}

{"angle": "C1-C2-C3", "value_degrees": 107.6}
{"angle": "C1-C2-C4", "value_degrees": 116.2}
{"angle": "C3-C2-C4", "value_degrees": 110.8}
{"angle": "C2-C4-C5", "value_degrees": 109.3}
{"angle": "C2-C4-C8", "value_degrees": 111.3}
{"angle": "C2-C4-C17", "value_degrees": 114.1}
{"angle": "C5-C4-C8", "value_degrees": 113.1}
{"angle": "C5-C4-C17", "value_degrees": 106.2}
{"angle": "C8-C4-C17", "value_degrees": 102.6}
{"angle": "C4-C5-N6", "value_degrees": 120.8}
{"angle": "C5-N6-O7", "value_degrees": 110.2}
{"angle": "C4-C8-C9", "value_degrees": 116.5}
{"angle": "C4-C8-C10", "value_degrees": 107.2}
{"angle": "C9-C8-C10", "value_degrees": 112.4}

## C1C[C@@H]2NCN[C@@H]2C1

{"bond": "C1-C2", "length_angstrom": 1.530}
{"bond": "C2-C3", "length_angstrom": 1.528}
{"bond": "C3-N4", "length_angstrom": 1.473}
{"bond": "N4-C5", "length_angstrom": 1.448}
{"bond": "C5-N6", "length_angstrom": 1.466}
{"bond": "N6-C7", "length_angstrom": 1.469}
{"bond": "C7-C8", "length_angstrom": 1.530}
{"bond": "C8-C1", "length_angstrom": 1.528}
{"bond": "C7-C3", "length_angstrom": 1.562}

{"angle": "C2-C1-C8", "value_degrees": 102.5}
{"angle": "C1-C2-C3", "value_degrees": 104.1}
{"angle": "C2-C3-N4", "value_degrees": 112.5}
{"angle": "C2-C3-C7", "value_degrees": 105.5}
{"angle": "N4-C3-C7", "value_degrees": 106.0}
{"angle": "C3-N4-C5", "value_degrees": 104.0}
{"angle": "N4-C5-N6", "value_degrees": 104.1}
{"angle": "C5-N6-C7", "value_degrees": 105.0}
{"angle": "N6-C7-C8", "value_degrees": 112.0}
{"angle": "N6-C7-C3", "value_degrees": 103.0}
{"angle": "C8-C7-C3", "value_degrees": 105.7}
{"angle": "C7-C8-C1", "value_degrees": 103.9}

## Br[C@@H]1CCC=C[C@@H]1c1ccncc1

{"bond": "Br1-C2", "length_angstrom": 1.962}
{"bond": "C2-C3", "length_angstrom": 1.518}
{"bond": "C3-C4", "length_angstrom": 1.524}
{"bond": "C4-C5", "length_angstrom": 1.499}
{"bond": "C5=C6", "length_angstrom": 1.334}
{"bond": "C6-C7", "length_angstrom": 1.506}
{"bond": "C7-C8", "length_angstrom": 1.508}
{"bond": "C8:C9", "length_angstrom": 1.392}
{"bond": "C9:C10", "length_angstrom": 1.389}
{"bond": "C10:N11", "length_angstrom": 1.335}
{"bond": "N11:C12", "length_angstrom": 1.335}
{"bond": "C12:C13", "length_angstrom": 1.390}
{"bond": "C7-C2", "length_angstrom": 1.532}
{"bond": "C13:C8", "length_angstrom": 1.391}

{"angle": "Br1-C2-C3", "value_degrees": 109.2}
{"angle": "Br1-C2-C7", "value_degrees": 111.9}
{"angle": "C3-C2-C7", "value_degrees": 110.6}
{"angle": "C2-C3-C4", "value_degrees": 112.0}
{"angle": "C3-C4-C5", "value_degrees": 111.9}
{"angle": "C4-C5-C6", "value_degrees": 123.6}
{"angle": "C5-C6-C7", "value_degrees": 123.5}
{"angle": "C6-C7-C8", "value_degrees": 113.8}
{"angle": "C6-C7-C2", "value_degrees": 111.3}
{"angle": "C8-C7-C2", "value_degrees": 112.7}
{"angle": "C7-C8-C9", "value_degrees": 120.2}
{"angle": "C7-C8-C13", "value_degrees": 122.6}
{"angle": "C9-C8-C13", "value_degrees": 117.2}
{"angle": "C8-C9-C10", "value_degrees": 119.4}

## Br[C@@H]1CCC=C[C@H]1c1ccncc1

{"bond": "Br1-C2", "length_angstrom": 1.955}
{"bond": "C2-C3", "length_angstrom": 1.515}
{"bond": "C3-C4", "length_angstrom": 1.527}
{"bond": "C4-C5", "length_angstrom": 1.500}
{"bond": "C5=C6", "length_angstrom": 1.334}
{"bond": "C6-C7", "length_angstrom": 1.512}
{"bond": "C7-C8", "length_angstrom": 1.509}
{"bond": "C8:C9", "length_angstrom": 1.393}
{"bond": "C9:C10", "length_angstrom": 1.388}
{"bond": "C10:N11", "length_angstrom": 1.336}
{"bond": "N11:C12", "length_angstrom": 1.334}
{"bond": "C12:C13", "length_angstrom": 1.390}
{"bond": "C7-C2", "length_angstrom": 1.527}
{"bond": "C13:C8", "length_angstrom": 1.389}

{"angle": "Br1-C2-C3", "value_degrees": 109.8}
{"angle": "Br1-C2-C7", "value_degrees": 109.9}
{"angle": "C3-C2-C7", "value_degrees": 111.7}
{"angle": "C2-C3-C4", "value_degrees": 109.5}
{"angle": "C3-C4-C5", "value_degrees": 111.4}
{"angle": "C4-C5-C6", "value_degrees": 123.3}
{"angle": "C5-C6-C7", "value_degrees": 124.2}
{"angle": "C6-C7-C8", "value_degrees": 111.0}
{"angle": "C6-C7-C2", "value_degrees": 109.5}
{"angle": "C8-C7-C2", "value_degrees": 111.8}
{"angle": "C7-C8-C9", "value_degrees": 121.1}
{"angle": "C7-C8-C13", "value_degrees": 121.6}
{"angle": "C9-C8-C13", "value_degrees": 117.3}
{"angle": "C8-C9-C10", "value_degrees": 119.2}